Distorted molecules, calculated forces (kcal/mol/Å, ±0.2) and positions (Å). Atoms in the order of the SMILES, hydrogens last

c1ccc([C@H]2CC[C@@H](C3CC3)C2)cc1:

Energy above the relaxed shape: 55.0 kcal/mol

C1: force (-75.4, 44.6, -55.2); at (3.020, -3.123, 1.748)
C2: force (144.2, 82.9, 54.3); at (1.671, -3.322, 1.133)
C3: force (-16.2, 67.5, -26.5); at (1.072, -2.253, 0.612)
C4: force (15.5, -108.9, 10.3); at (1.686, -0.906, 0.542)
C5: force (18.0, 22.8, 23.2); at (0.971, 0.178, -0.149)
C6: force (-80.7, -73.7, 4.9); at (0.649, 0.079, -1.613)
C7: force (40.6, -45.9, 65.1); at (-0.421, 1.180, -1.965)
C8: force (64.3, 52.3, -3.6); at (-1.105, 1.405, -0.549)
C9: force (-21.4, -52.5, 18.1); at (-2.544, 1.296, -0.611)
C10: force (-95.3, -76.3, -14.1); at (-3.399, 2.397, -1.019)
C11: force (-15.3, -3.2, -0.5); at (-3.388, 1.990, 0.421)
C12: force (-77.5, -21.8, -81.5); at (-0.320, 0.502, 0.534)
C13: force (-111.8, -8.2, -43.0); at (3.004, -0.844, 1.076)
C14: force (26.6, -67.2, 29.3); at (3.621, -1.873, 1.663)
H15: force (27.8, -44.4, 24.9); at (3.454, -3.899, 2.248)
H16: force (-52.5, -99.0, 2.4); at (1.344, -4.240, 1.228)
H17: force (-5.7, 8.6, -6.7); at (0.078, -2.426, 0.231)
H18: force (7.9, 26.2, -1.2); at (1.642, 1.001, -0.010)
H19: force (36.9, 9.0, -25.3); at (1.465, -0.049, -2.245)
H20: force (17.7, 40.6, 4.4); at (0.113, -0.970, -1.729)
H21: force (-6.3, 29.2, -13.6); at (0.205, 1.983, -2.261)
H22: force (-12.5, 2.5, -19.2); at (-1.094, 0.798, -2.688)
H23: force (0.2, -22.2, 6.0); at (-0.898, 2.500, -0.345)
H24: force (-9.9, 3.2, 0.5); at (-2.827, 0.283, -0.893)
H25: force (41.9, 88.0, -27.1); at (-2.972, 3.239, -1.302)
H26: force (38.6, 13.4, 22.1); at (-4.350, 2.116, -1.604)
H27: force (11.3, -1.9, -3.2); at (-4.312, 1.563, 0.814)
H28: force (6.5, 5.8, 9.1); at (-2.877, 2.646, 1.088)
H29: force (9.7, 19.9, 41.5); at (-0.324, 0.954, 1.464)
H30: force (21.7, 19.0, 2.9); at (-0.978, -0.426, 0.599)
H31: force (51.2, 86.7, -1.1); at (3.350, 0.083, 1.054)
H32: force (0.0, 3.1, 3.0); at (4.621, -1.761, 2.059)

C=C(C)COC(=O)/C=C\CC(=O)O:

Energy above the relaxed shape: 57.8 kcal/mol

C1: force (38.3, 36.6, 30.8); at (-2.209, -1.895, 2.978)
C2: force (-10.5, -25.1, 15.2); at (-1.381, -1.531, 1.976)
C3: force (37.2, -64.4, -19.4); at (-1.552, -2.087, 0.635)
C4: force (-255.7, 184.5, 100.0); at (-0.178, -0.695, 2.174)
O5: force (13.9, -34.4, -10.8); at (-0.397, 0.641, 1.386)
C6: force (-18.9, -41.2, 102.1); at (0.259, 0.722, 0.171)
O7: force (18.7, -14.3, -34.3); at (1.046, -0.152, -0.101)
C8: force (145.0, -17.1, -126.2); at (-0.101, 1.907, -0.468)
C9: force (-76.8, -12.9, 80.7); at (0.731, 2.334, -1.531)
C10: force (65.3, 7.0, 18.9); at (1.999, 1.841, -2.007)
C11: force (18.3, 39.0, 27.9); at (1.810, 0.901, -3.199)
O12: force (2.8, 7.6, -35.1); at (1.995, 1.244, -4.318)
O13: force (-27.1, -64.6, 46.1); at (1.460, -0.282, -2.851)
H14: force (-8.7, -16.4, -25.4); at (-2.019, -1.431, 3.989)
H15: force (-8.3, -2.0, -6.9); at (-2.974, -2.638, 2.905)
H16: force (-5.4, 2.3, 7.9); at (-2.319, -2.853, 0.551)
H17: force (-5.4, 31.8, -26.8); at (-1.766, -1.375, -0.096)
H18: force (-26.4, 21.7, 11.0); at (-0.599, -2.632, 0.288)
H19: force (228.7, -96.7, -56.2); at (0.649, -1.014, 2.017)
H20: force (5.7, -29.8, -43.3); at (-0.224, -0.205, 3.243)
H21: force (-96.1, 60.9, 30.4); at (-0.903, 2.366, -0.168)
H22: force (-9.4, 30.2, -19.2); at (0.376, 3.202, -1.991)
H23: force (-23.4, 21.0, -34.8); at (2.592, 1.294, -1.168)
H24: force (-11.6, -34.4, 5.8); at (2.574, 2.769, -2.339)
H25: force (9.6, 10.7, -38.3); at (1.308, -0.383, -1.841)

O=C(/C=C\CO)OC(F)(F)F:

Energy above the relaxed shape: 22.2 kcal/mol

O1: force (-7.9, 29.9, -24.4); at (-0.044, -0.332, 1.196)
C2: force (5.4, -71.5, 67.8); at (-0.742, 0.030, 0.259)
C3: force (12.1, 17.5, -60.2); at (-0.295, 0.287, -1.072)
C4: force (-13.7, 8.2, 46.5); at (1.014, 0.307, -1.446)
C5: force (-10.1, 31.2, -61.7); at (2.165, 0.056, -0.476)
O6: force (-33.7, -10.2, -25.1); at (3.320, 0.321, -1.272)
O7: force (-40.0, 40.2, -33.7); at (-2.112, -0.156, 0.331)
C8: force (132.6, 22.2, -18.7); at (-2.841, -0.375, 1.515)
F9: force (-15.0, 6.4, 7.4); at (-4.093, -0.280, 1.291)
F10: force (-27.8, -34.9, 32.2); at (-2.443, -1.562, 1.861)
F11: force (-45.2, -12.6, -10.4); at (-2.325, 0.497, 2.436)
H12: force (6.3, 2.3, 16.0); at (-1.044, 0.431, -1.865)
H13: force (-4.2, -8.1, -4.4); at (1.325, 0.637, -2.426)
H14: force (-10.4, 12.5, 26.1); at (2.177, 0.753, 0.318)
H15: force (6.3, -31.5, 14.5); at (2.072, -0.931, -0.130)
H16: force (45.3, -1.5, 28.1); at (4.038, 0.287, -0.699)

O=C(/C=C/[C@H](O)C1CC1)C1CCC1:

Energy above the relaxed shape: 167.0 kcal/mol

O1: force (199.0, 169.8, -17.3); at (0.950, 1.505, -1.514)
C2: force (-207.4, -190.6, 10.2); at (0.111, 0.796, -1.417)
C3: force (-85.1, 7.0, -116.9); at (-0.150, -0.083, -0.140)
C4: force (127.0, 74.3, -0.1); at (0.616, -0.079, 0.859)
C5: force (-105.2, -27.8, 110.9); at (0.546, -0.713, 2.074)
O6: force (27.0, 41.3, -48.9); at (-0.653, -1.647, 2.086)
C7: force (-211.0, 31.3, -332.5); at (0.441, 0.203, 3.423)
C8: force (191.0, -100.4, -2.7); at (1.495, 0.673, 4.055)
C9: force (-95.6, 174.3, 233.5); at (0.602, -0.483, 4.517)
C10: force (94.3, 108.9, 53.6); at (-0.924, 0.474, -2.641)
C11: force (-1.8, -69.0, 4.4); at (-0.621, 1.352, -3.928)
C12: force (-32.1, 34.1, 180.0); at (-0.997, 0.019, -4.703)
C13: force (-5.0, -7.5, -87.1); at (-0.706, -0.806, -3.252)
H14: force (1.2, 1.4, 7.6); at (-1.052, -0.684, -0.214)
H15: force (-35.1, -14.3, 8.5); at (1.596, 0.518, 0.711)
H16: force (74.4, -40.1, 8.8); at (1.263, -1.397, 2.260)
H17: force (-6.3, -7.7, 43.4); at (-0.834, -1.855, 2.970)
H18: force (50.7, -46.8, 29.1); at (-0.499, 0.953, 3.143)
H19: force (-38.0, 21.0, 8.8); at (2.533, 0.290, 3.731)
H20: force (-0.5, 127.6, 61.3); at (1.450, 1.598, 4.301)
H21: force (18.6, -50.7, -70.1); at (0.090, 0.081, 5.578)
H22: force (81.2, -175.2, 34.7); at (0.984, -1.281, 4.789)
H23: force (-56.8, -4.1, 10.1); at (-1.814, 0.721, -2.181)
H24: force (8.8, -7.1, 1.0); at (-1.148, 2.289, -4.133)
H25: force (4.7, 25.5, 1.1); at (0.460, 1.330, -3.996)
H26: force (86.9, -48.3, -139.5); at (-0.644, -0.348, -5.499)
H27: force (-61.4, 2.3, -0.6); at (-2.011, -0.082, -4.828)
H28: force (-16.8, -38.3, 2.6); at (-1.503, -1.439, -3.016)
H29: force (-6.6, 9.3, 6.0); at (0.279, -1.289, -3.226)

COC(=O)COC(=O)/C=C/CCO:

Energy above the relaxed shape: 11.2 kcal/mol

C1: force (28.1, -37.1, -13.5); at (3.323, 2.980, 2.624)
O2: force (-7.5, 11.1, 2.5); at (3.358, 1.640, 1.999)
C3: force (70.6, 15.6, 1.6); at (2.132, 1.042, 1.880)
O4: force (-57.5, 14.0, 13.2); at (1.150, 1.569, 2.237)
C5: force (-13.4, 12.7, -41.8); at (2.317, -0.307, 1.273)
O6: force (15.3, 0.6, 9.5); at (1.041, -0.870, 0.966)
C7: force (-42.1, -66.6, 22.0); at (0.396, -0.254, -0.045)
O8: force (35.1, 56.4, -33.4); at (0.828, 0.592, -0.724)
C9: force (31.1, -25.2, 63.8); at (-0.938, -0.897, -0.253)
C10: force (-63.3, 12.0, -58.3); at (-1.770, -0.391, -1.099)
C11: force (11.6, 49.0, -11.3); at (-3.168, -0.954, -1.388)
C12: force (26.0, 5.2, -10.5); at (-3.218, -1.635, -2.749)
O13: force (-30.3, 15.0, -4.7); at (-2.381, -2.812, -2.797)
H14: force (-14.9, 9.9, -11.5); at (2.752, 3.659, 2.044)
H15: force (-7.4, 2.7, 15.5); at (2.938, 2.870, 3.610)
H16: force (-6.6, -2.7, 1.5); at (4.371, 3.291, 2.637)
H17: force (8.9, -16.3, 13.9); at (2.813, -0.950, 1.950)
H18: force (-9.3, -6.5, 15.5); at (2.923, -0.161, 0.348)
H19: force (9.6, 11.3, -13.4); at (-1.251, -1.698, 0.446)
H20: force (3.3, 0.4, 4.7); at (-1.471, 0.427, -1.752)
H21: force (-8.2, -18.8, 19.0); at (-3.440, -1.639, -0.632)
H22: force (19.2, -23.8, -2.0); at (-3.911, -0.091, -1.373)
H23: force (-19.5, -6.8, -5.7); at (-4.204, -1.987, -2.925)
H24: force (-3.0, -15.6, 17.6); at (-2.953, -0.911, -3.573)
H25: force (23.8, 3.6, 5.9); at (-1.523, -2.520, -2.540)

C/N=C(/C#N)CSC:

Energy above the relaxed shape: 5.7 kcal/mol

C1: force (-5.5, -113.5, -81.6); at (1.091, 1.490, 1.749)
N2: force (5.4, 14.2, 10.7); at (-0.315, 1.212, 1.367)
C3: force (8.5, 2.7, 2.8); at (-0.633, 0.132, 0.770)
C4: force (1.6, 1.0, 0.0); at (-2.032, -0.035, 0.422)
N5: force (-1.0, -0.2, -0.1); at (-3.123, -0.243, 0.096)
C6: force (-0.7, 0.1, -0.5); at (0.273, -0.996, 0.343)
S7: force (0.2, 0.0, 0.4); at (1.184, -0.618, -1.177)
C8: force (-0.3, 0.0, 0.0); at (-0.183, -0.565, -2.350)
H9: force (2.7, 67.6, 48.4); at (1.164, 2.298, 2.332)
H10: force (-4.7, 21.6, -1.0); at (1.518, 0.567, 2.224)
H11: force (-7.4, 6.4, 20.3); at (1.661, 1.583, 0.787)
H12: force (0.6, 0.0, 0.6); at (1.032, -1.176, 1.101)
H13: force (0.4, -0.1, 0.2); at (-0.301, -1.911, 0.202)
H14: force (0.1, 0.0, -0.1); at (0.266, -0.451, -3.333)
H15: force (0.1, 0.1, 0.0); at (-0.748, -1.495, -2.322)
H16: force (0.0, 0.0, 0.2); at (-0.844, 0.277, -2.163)

CC/C(=C\N)C1CC1:

Energy above the relaxed shape: 193.3 kcal/mol

C1: force (-84.6, -42.1, 169.6); at (-0.097, 1.771, 1.377)
C2: force (36.3, 42.1, -101.2); at (0.163, 0.284, 1.461)
C3: force (-34.4, 32.1, 282.5); at (0.368, -0.086, -0.331)
C4: force (-125.1, -59.6, -165.4); at (1.516, 0.139, -0.702)
N5: force (292.2, 50.0, 249.9); at (2.567, 0.441, -0.248)
C6: force (-294.6, -70.8, -156.4); at (-0.871, -0.247, -0.641)
C7: force (20.3, -17.4, -53.5); at (-1.163, -1.246, -1.852)
C8: force (77.7, 36.9, -32.3); at (-1.648, -1.692, -0.496)
H9: force (-8.6, -11.3, -72.7); at (-0.075, 2.062, 2.737)
H10: force (1.8, -15.7, -14.8); at (-1.092, 2.180, 1.199)
H11: force (96.6, 71.5, -46.8); at (0.585, 2.444, 1.216)
H12: force (14.2, -5.0, 11.5); at (1.014, 0.062, 2.061)
H13: force (-37.6, -33.9, 13.6); at (-0.695, -0.163, 1.810)
H14: force (23.7, -8.2, -118.0); at (1.418, -0.066, -1.669)
H15: force (3.8, 24.3, -96.1); at (2.569, 0.256, 0.939)
H16: force (-19.2, 9.3, -5.9); at (3.456, 0.048, -0.574)
H17: force (87.1, -21.7, 37.8); at (-1.951, 0.487, -0.920)
H18: force (-29.1, 12.1, 13.5); at (-0.208, -1.763, -2.199)
H19: force (23.7, 3.7, 62.1); at (-1.814, -1.108, -2.843)
H20: force (2.2, -3.3, 8.9); at (-1.055, -2.491, -0.094)
H21: force (-46.2, 6.8, 13.6); at (-2.663, -1.747, -0.341)

NCC(=S)OCCCO:

Energy above the relaxed shape: 39.0 kcal/mol

N1: force (88.1, -2.6, -24.6); at (0.140, -0.662, -3.094)
C2: force (-199.1, 33.9, 115.6); at (1.303, 0.158, -2.539)
C3: force (5.0, -7.7, 21.1); at (1.553, -0.153, -1.041)
S4: force (-26.6, 3.9, 3.4); at (3.111, -0.467, -0.572)
O5: force (56.1, 15.8, -89.1); at (0.425, -0.141, -0.172)
C6: force (-1.6, -125.3, -71.9); at (0.637, -0.383, 1.213)
C7: force (-49.0, -22.4, -2.8); at (-0.720, -0.354, 1.719)
C8: force (-9.1, 10.2, 18.7); at (-1.384, 1.001, 1.668)
O9: force (53.4, 25.7, 4.8); at (-2.665, 0.976, 2.372)
H10: force (-9.4, -2.6, -7.2); at (0.480, -1.613, -2.974)
H11: force (-40.7, 10.4, 35.2); at (-0.641, -0.592, -2.531)
H12: force (113.1, -14.1, -72.8); at (2.090, 0.084, -3.085)
H13: force (18.4, -24.1, -10.1); at (0.894, 1.222, -2.492)
H14: force (62.9, 65.6, 40.6); at (1.222, 0.331, 1.576)
H15: force (-28.6, 55.3, 16.8); at (1.192, -1.454, 1.212)
H16: force (12.2, 9.4, -2.8); at (-1.372, -1.090, 1.200)
H17: force (-1.9, -4.1, 45.6); at (-0.706, -0.742, 2.688)
H18: force (-5.3, -2.7, -19.9); at (-0.793, 1.705, 2.290)
H19: force (-0.3, 3.7, 26.3); at (-1.480, 1.303, 0.591)
H20: force (-37.6, -28.4, -27.0); at (-3.219, 0.477, 1.833)